**Computed vibrations (isolated molecules, harmonic)**

C=C(C)COC(=O)OCOC, C7H12O4:

Vibrational wavenumbers, cm⁻¹: 30, 38, 68, 70, 104, 135, 161, 188, 201, 240, 307, 361, 397, 444, 475, 546, 630, 712, 738, 808, 853, 931, 956, 968, 974, 997, 1009, 1064, 1087, 1111, 1149, 1187, 1209, 1252, 1267, 1304, 1333, 1352, 1405, 1421, 1448, 1462, 1480, 1486, 1501, 1504, 1510, 1514, 1522, 1714, 1812, 3020, 3036, 3055, 3059, 3097, 3103, 3123, 3136, 3147, 3160, 3171, 3237
Zero-point energy: 501.1 kJ/mol
Entropy at 298.15 K (vibrations below 60 cm^-1 counted as 60): 470.2 J/(mol K)
Rotational constants (GHz): 2.590, 0.442, 0.432

C=C(C)COC(=O)OCOc1ccccc1, C12H14O4:

Vibrational wavenumbers, cm⁻¹: 17, 26, 45, 51, 71, 94, 118, 159, 186, 198, 238, 272, 325, 364, 395, 419, 434, 481, 512, 539, 573, 618, 650, 703, 716, 742, 767, 797, 808, 838, 853, 909, 932, 960, 977, 980, 999, 999, 1012, 1017, 1046, 1064, 1087, 1102, 1111, 1130, 1171, 1192, 1198, 1254, 1268, 1308, 1322, 1333, 1359, 1362, 1406, 1422, 1455, 1463, 1486, 1493, 1503, 1509, 1511, 1536, 1641, 1653, 1714, 1816, 3037, 3057, 3091, 3104, 3124, 3136, 3146, 3178, 3185, 3193, 3206, 3213, 3224, 3236
Zero-point energy: 639.0 kJ/mol
Entropy at 298.15 K (vibrations below 60 cm^-1 counted as 60): 528.4 J/(mol K)
Rotational constants (GHz): 1.035, 0.227, 0.202

C=C(C)COC(=O)OCc1ccc(OC)cc1, C13H16O4:

Vibrational wavenumbers, cm⁻¹: 13, 22, 40, 53, 64, 87, 103, 139, 175, 183, 227, 262, 274, 292, 328, 336, 371, 405, 415, 424, 451, 492, 525, 574, 636, 646, 684, 713, 730, 772, 806, 825, 842, 859, 864, 910, 925, 954, 972, 985, 997, 1010, 1021, 1032, 1038, 1082, 1098, 1132, 1158, 1183, 1196, 1213, 1248, 1273, 1284, 1298, 1309, 1326, 1338, 1361, 1407, 1415, 1430, 1451, 1458, 1480, 1482, 1490, 1499, 1502, 1507, 1518, 1558, 1630, 1664, 1718, 1799, 3022, 3029, 3061, 3088, 3091, 3092, 3111, 3134, 3152, 3153, 3159, 3176, 3196, 3211, 3221, 3242
Zero-point energy: 712.5 kJ/mol
Entropy at 298.15 K (vibrations below 60 cm^-1 counted as 60): 554.3 J/(mol K)
Rotational constants (GHz): 0.748, 0.247, 0.208

C=C(C)COC(=O)OCc1ccccc1, C12H14O3:

Vibrational wavenumbers, cm⁻¹: 14, 23, 42, 66, 75, 98, 164, 200, 213, 260, 303, 308, 370, 402, 410, 428, 470, 511, 594, 628, 634, 695, 709, 727, 771, 803, 837, 839, 861, 910, 926, 940, 979, 990, 993, 1006, 1009, 1016, 1020, 1050, 1058, 1092, 1110, 1147, 1174, 1200, 1245, 1284, 1298, 1306, 1340, 1341, 1368, 1396, 1417, 1420, 1457, 1482, 1491, 1496, 1500, 1504, 1535, 1635, 1656, 1709, 1792, 3035, 3080, 3092, 3098, 3133, 3144, 3146, 3153, 3175, 3184, 3194, 3203, 3209, 3234
Zero-point energy: 627.0 kJ/mol
Entropy at 298.15 K (vibrations below 60 cm^-1 counted as 60): 504.5 J/(mol K)
Rotational constants (GHz): 1.001, 0.360, 0.309

C=CCCOC(=O)OCC(=C)C, C9H14O3:

Vibrational wavenumbers, cm⁻¹: 37, 40, 52, 68, 100, 109, 124, 177, 239, 253, 296, 366, 393, 413, 422, 439, 511, 603, 650, 698, 730, 798, 842, 857, 896, 928, 934, 937, 982, 997, 1000, 1013, 1024, 1048, 1065, 1092, 1152, 1188, 1265, 1284, 1302, 1310, 1327, 1332, 1371, 1400, 1417, 1424, 1456, 1457, 1483, 1484, 1494, 1504, 1504, 1695, 1712, 1799, 3032, 3034, 3079, 3083, 3092, 3097, 3129, 3140, 3144, 3145, 3148, 3161, 3234, 3237
Zero-point energy: 575.7 kJ/mol
Entropy at 298.15 K (vibrations below 60 cm^-1 counted as 60): 484.3 J/(mol K)
Rotational constants (GHz): 1.376, 0.666, 0.552

C=CCCOC(=O)OCC(C)=O, C8H12O4:

Vibrational wavenumbers, cm⁻¹: 29, 31, 54, 63, 80, 93, 117, 127, 239, 277, 290, 310, 352, 418, 452, 458, 553, 637, 671, 700, 796, 802, 831, 872, 941, 949, 961, 970, 1013, 1026, 1052, 1082, 1106, 1176, 1196, 1218, 1274, 1304, 1310, 1324, 1334, 1350, 1393, 1411, 1430, 1461, 1466, 1476, 1486, 1493, 1506, 1696, 1794, 1808, 3045, 3051, 3067, 3083, 3102, 3114, 3126, 3141, 3147, 3151, 3168, 3237
Zero-point energy: 512.6 kJ/mol
Entropy at 298.15 K (vibrations below 60 cm^-1 counted as 60): 491.4 J/(mol K)
Rotational constants (GHz): 2.008, 0.410, 0.371